Vibrations of CC(C)c1noc(Oc2ccncn2)n1, C9H10N4O2, calculated (isolated molecules, harmonic):

Frequencies (harmonic, cm-1): 17, 44, 51, 86, 127, 156, 207, 224, 258, 280, 307, 353, 385, 434, 444, 516, 555, 601, 640, 678, 735, 771, 781, 827, 847, 897, 906, 925, 941, 981, 983, 1006, 1007, 1021, 1065, 1081, 1102, 1142, 1186, 1201, 1248, 1305, 1331, 1342, 1349, 1351, 1402, 1404, 1421, 1428, 1496, 1500, 1502, 1510, 1519, 1574, 1615, 1637, 1662, 3041, 3042, 3069, 3122, 3123, 3125, 3128, 3192, 3204, 3236
Zero-point energy: 121.0 kcal/mol
Entropy at 298.15 K (vibrations below 60 cm^-1 counted as 60): 477.6 J/(mol K)
Rotational constants (GHz): 1.708, 0.295, 0.282